## Reaction enthalpies from bond strengths (calculated, isolated molecules, 298.15 K, bond dissociation enthalpies in kJ/mol, ±2 kJ/mol)

CC(C)C1CSCO1 + O (water) -> CC(C)O (2-propanol) + C1CSCO1
Broken: C-C in CC(C)C1CSCO1 358.6, O-H in O (water) 496.4
Formed: C-O in CC(C)O (2-propanol) 398.9, C-H in C1CSCO1 397.1
ΔH = 855.0 - 796.0 = 59.0 kJ/mol